Bond strengths of NC12CCCCC1CC2 (computed, isolated molecules, 298.15 K, ±2 kJ/mol):

bond: radicals formed | bond dissociation enthalpy (kJ/mol)
C-N: [NH2] (amino radical) + C1CCC2CC[C]2C1 | 372
C-H: NC12CCC[CH]C1CC2 + [H] (hydrogen atom) | 404
C-H: NC12[CH]CCCC1CC2 + [H] (hydrogen atom) | 412
C-H: NC12CC[CH]CC1CC2 + [H] (hydrogen atom) | 414
C-H: NC12CCCC[C]1CC2 + [H] (hydrogen atom) | 414
C-H: NC12C[CH]CCC1CC2 + [H] (hydrogen atom) | 414
N-H: [NH]C12CCCCC1CC2 + [H] (hydrogen atom) | 416
C-H: NC12C[CH]C1CCCC2 + [H] (hydrogen atom) | 423
C-H: NC12[CH]CC1CCCC2 + [H] (hydrogen atom) | 427